**Computed bond lengths and angles (isolated molecules, atoms numbered as in the SMILES, hydrogens last)**

c1ccc(O[C@@H]2CCCC[C@@H]3CCC[C@H]32)cc1

bond	length (Å)
C1:C2	1.386
C2:C3	1.395
C3:C4	1.394
C4-O5	1.360
O5-C6	1.433
C6-C7	1.531
C7-C8	1.531
C8-C9	1.530
C9-C10	1.526
C10-C11	1.521
C11-C12	1.529
C12-C13	1.524
C13-C14	1.533
C14-C15	1.548
C4:C16	1.398
C16:C17	1.384
C17:C1	1.394
C15-C6	1.516
C15-C11	1.543

angle	value (degrees)
C2-C1-C17	119.1
C1-C2-C3	121.1
C2-C3-C4	119.4
C3-C4-O5	125.1
C3-C4-C16	119.6
O5-C4-C16	115.3
C4-O5-C6	118.9
O5-C6-C7	110.6
O5-C6-C15	104.8
C7-C6-C15	114.9
C6-C7-C8	116.0
C7-C8-C9	113.7
C8-C9-C10	115.8
C9-C10-C11	114.5

c1ccc(O[C@@H]2CCCC[C@H]3CCC[C@@H]32)cc1

bond	length (Å)
C1:C2	1.394
C2:C3	1.385
C3:C4	1.397
C4-O5	1.360
O5-C6	1.432
C6-C7	1.524
C7-C8	1.530
C8-C9	1.532
C9-C10	1.534
C10-C11	1.521
C11-C12	1.528
C12-C13	1.525
C13-C14	1.532
C14-C15	1.550
C4:C16	1.394
C16:C17	1.395
C17:C1	1.386
C15-C6	1.523
C15-C11	1.544

angle	value (degrees)
C2-C1-C17	119.1
C1-C2-C3	120.5
C2-C3-C4	120.3
C3-C4-O5	115.1
C3-C4-C16	119.6
O5-C4-C16	125.3
C4-O5-C6	119.4
O5-C6-C7	110.8
O5-C6-C15	106.1
C7-C6-C15	115.1
C6-C7-C8	116.9
C7-C8-C9	113.7
C8-C9-C10	115.3
C9-C10-C11	114.5

c1ccc(O[C@@H]2CCCC[C@H]3CCC[C@H]32)cc1

bond	length (Å)
C1:C2	1.394
C2:C3	1.385
C3:C4	1.398
C4-O5	1.359
O5-C6	1.432
C6-C7	1.527
C7-C8	1.525
C8-C9	1.524
C9-C10	1.529
C10-C11	1.534
C11-C12	1.534
C12-C13	1.525
C13-C14	1.533
C14-C15	1.551
C4:C16	1.394
C16:C17	1.395
C17:C1	1.386
C15-C6	1.517
C15-C11	1.551

angle	value (degrees)
C2-C1-C17	119.1
C1-C2-C3	120.5
C2-C3-C4	120.2
C3-C4-O5	115.4
C3-C4-C16	119.6
O5-C4-C16	125.0
C4-O5-C6	118.5
O5-C6-C7	111.0
O5-C6-C15	104.5
C7-C6-C15	114.4
C6-C7-C8	112.6
C7-C8-C9	115.0
C8-C9-C10	115.7
C9-C10-C11	114.1

c1ccc(O[C@@H]2CCCC[C@@H]3NC[C@H]4CCC[C@@H]4[C@H]3C2)cc1

bond	length (Å)
C1:C2	1.394
C2:C3	1.385
C3:C4	1.397
C4-O5	1.360
O5-C6	1.435
C6-C7	1.516
C7-C8	1.524
C8-C9	1.534
C9-C10	1.534
C10-C11	1.533
C11-N12	1.467
N12-C13	1.461
C13-C14	1.513
C14-C15	1.524
C15-C16	1.550
C16-C17	1.548
C17-C18	1.529
C18-C19	1.524
C19-C20	1.538
C4:C21	1.393
C21:C22	1.395
C22:C1	1.387
C20-C6	1.524
C19-C11	1.549
C18-C14	1.522

angle	value (degrees)
C2-C1-C22	119.1
C1-C2-C3	120.5
C2-C3-C4	120.3
C3-C4-O5	115.1
C3-C4-C21	119.6
O5-C4-C21	125.2
C4-O5-C6	119.4
O5-C6-C7	104.2
O5-C6-C20	109.4
C7-C6-C20	115.5
C6-C7-C8	115.8
C7-C8-C9	117.3
C8-C9-C10	115.5
C9-C10-C11	117.6